Conformers, calculated (gas phase, atoms numbered as in the SMILES, hydrogens last, machine-learned potential, ±0.4 kJ/mol):

CCO[C@@H]1CC[C@@H](NC(=O)[C@H]2C[C@H](C(=O)OC)C2)C1

| conformer | shape | relative energy (kJ/mol) |
| --- | --- | --- |
| 1 | C1-C2-O3-C4 -179°; C2-O3-C4-C5 -79°; C6-C7-N8-C9 -77°; C7-N8-C9-O10 2°; N8-C9-C11-C12 131° | 0.00 |
| 2 | C1-C2-O3-C4 -179°; C2-O3-C4-C5 -73°; C6-C7-N8-C9 -164°; C7-N8-C9-O10 4°; N8-C9-C11-C12 109° | 1.57 |
| 3 | C1-C2-O3-C4 -179°; C2-O3-C4-C5 -74°; C6-C7-N8-C9 -133°; C7-N8-C9-O10 -2°; N8-C9-C11-C12 152° | 1.60 |
| 4 | C1-C2-O3-C4 179°; C2-O3-C4-C5 -75°; C6-C7-N8-C9 -81°; C7-N8-C9-O10 -1°; N8-C9-C11-C12 120° | 3.04 |
| 5 | C1-C2-O3-C4 179°; C2-O3-C4-C5 -80°; C6-C7-N8-C9 -144°; C7-N8-C9-O10 -170°; N8-C9-C11-C12 180° | 4.82 |

CCO[C@@H]1CC[C@H](NC(=O)[C@H]2C[C@H](C(=O)OC)C2)C1

| conformer | shape | relative energy (kJ/mol) |
| --- | --- | --- |
| 1 | C1-C2-O3-C4 179°; C2-O3-C4-C5 -172°; C6-C7-N8-C9 160°; C7-N8-C9-O10 -2°; N8-C9-C11-C12 129° | 0.00 |
| 2 | C1-C2-O3-C4 70°; C2-O3-C4-C5 -104°; C6-C7-N8-C9 118°; C7-N8-C9-O10 -3°; N8-C9-C11-C12 154°; hydrogen bond N8-H···O3 2.20 Å | 2.52 |
| 3 | C1-C2-O3-C4 175°; C2-O3-C4-C5 -173°; C6-C7-N8-C9 75°; C7-N8-C9-O10 2°; N8-C9-C11-C12 121° | 6.05 |
| 4 | C1-C2-O3-C4 78°; C2-O3-C4-C5 -171°; C6-C7-N8-C9 162°; C7-N8-C9-O10 -3°; N8-C9-C11-C12 124° | 8.01 |
| 5 | C1-C2-O3-C4 -175°; C2-O3-C4-C5 -71°; C6-C7-N8-C9 75°; C7-N8-C9-O10 -2°; N8-C9-C11-C12 150° | 10.40 |

O=C(O)C[C@@H]1CCCC[C@@H]1/N=N/c1ccc(O)cc1

| conformer | shape | relative energy (kJ/mol) |
| --- | --- | --- |
| 1 | O1-C2-O3-H20 0°; O1-C2-C4-C5 20°; C2-C4-C5-C6 -170°; C9-C10-N11-N12 127°; N11-N12-C13-C14 -176°; C4 on C5 equatorial; N11 on C10 axial | 0.00 |
| 2 | O1-C2-O3-H20 -1°; O1-C2-C4-C5 -17°; C2-C4-C5-C6 -70°; C9-C10-N11-N12 119°; N11-N12-C13-C14 3°; C4 on C5 equatorial; N11 on C10 axial | 0.22 |
| 3 | O1-C2-O3-H20 0°; O1-C2-C4-C5 -137°; C2-C4-C5-C6 -178°; C9-C10-N11-N12 119°; N11-N12-C13-C14 -172°; C4 on C5 equatorial; N11 on C10 axial | 4.11 |
| 4 | O1-C2-O3-H20 -1°; O1-C2-C4-C5 112°; C2-C4-C5-C6 65°; C9-C10-N11-N12 97°; N11-N12-C13-C14 180°; C4 on C5 equatorial; N11 on C10 axial | 12.00 |

O=C(O)C[C@@H]1CCCC[C@H]1/N=N/c1ccc(O)cc1

| conformer | shape | relative energy (kJ/mol) |
| --- | --- | --- |
| 1 | O1-C2-O3-H20 -1°; O1-C2-C4-C5 -14°; C2-C4-C5-C6 -68°; C9-C10-N11-N12 -110°; N11-N12-C13-C14 -1°; C4 on C5 equatorial; N11 on C10 equatorial | 0.00 |
| 2 | O1-C2-O3-H20 -1°; O1-C2-C4-C5 45°; C2-C4-C5-C6 -159°; C9-C10-N11-N12 -119°; N11-N12-C13-C14 13°; C4 on C5 equatorial; N11 on C10 equatorial | 0.33 |
| 3 | O1-C2-O3-H20 1°; O1-C2-C4-C5 -116°; C2-C4-C5-C6 -179°; C9-C10-N11-N12 -113°; N11-N12-C13-C14 3°; C4 on C5 axial; N11 on C10 axial | 13.39 |
| 4 | O1-C2-O3-H20 1°; O1-C2-C4-C5 16°; C2-C4-C5-C6 -166°; C9-C10-N11-N12 -113°; N11-N12-C13-C14 174°; C4 on C5 axial; N11 on C10 axial | 13.57 |